Conformers of O=C(O)c1nccc(O)n1 (calculated, isolated molecules, atoms numbered as in the SMILES, hydrogens last, ±0.1 kcal/mol):

conformer,shape,ΔE (kcal/mol)
1,O1-C2-O3-H11 -180°; O1-C2-C4-N5 179°; C7-C8-O9-H14 180°; hydrogen bond O3-H···N5 1.97 Å,0.00
2,O1-C2-O3-H11 180°; O1-C2-C4-N5 0°; C7-C8-O9-H14 -180°; hydrogen bond O3-H···N10 1.99 Å,2.31
3,O1-C2-O3-H11 0°; O1-C2-C4-N5 -180°; C7-C8-O9-H14 180°,3.06
4,O1-C2-O3-H11 -180°; O1-C2-C4-N5 180°; C7-C8-O9-H14 0°; hydrogen bond O3-H···N5 1.97 Å,5.78